Computed deprotonation enthalpies of CCC=COP(=O)(O)O (gas phase, 298.15 K, ±2 kJ/mol):

{"ion_formed": "CCC=COP(=O)([O-])O", "atom": "O", "deprotonation_enthalpy_kj_per_mol": 1355}